Electron affinities of radicals, computed (gas phase, 298.15 K, machine-learned potential, ±1.9 kJ/mol):

| radical | anion | electron affinity (kJ/mol) |
| --- | --- | --- |
| C#CCB[CH]C(C)=O | C#CCB[CH-]C(C)=O | 292.5 |